Calculated tautomeric equilibria (isolated molecules, 298.15 K, ±3 kJ/mol)

tautomer A                     tautomer B                     ΔH (A to B) (kJ/mol)  ΔG (A to B) (kJ/mol)  B at equilibrium (%)
N=C(O)C(Cl)N=C(O)c1ccccc1      NC(=O)C(Cl)NC(=O)c1ccccc1      -97                   -102                  >99
NC(O)=C(Cl)N=C(O)c1ccccc1      NC(=O)C(Cl)NC(=O)c1ccccc1      -116                  -119                  >99
NC(=O)C(Cl)N=C(O)c1ccccc1      NC(=O)C(Cl)NC(=O)c1ccccc1      -41                   -45                   >99
NC(O)=C(Cl)NC(=O)c1ccccc1      NC(=O)C(Cl)NC(=O)c1ccccc1      -85                   -88                   >99
N=C(O)C(N=C(O)c1ccccc1)C(=O)O  NC(=O)C(NC(=O)c1ccccc1)C(=O)O  -126                  -124                  >99
N=C(O)C(NC(=O)c1ccccc1)=C(O)O  NC(=O)C(NC(=O)c1ccccc1)C(=O)O  -106                  -108                  >99
N=C(O)C(N=C(O)c1ccccc1)=C(O)O  NC(=O)C(NC(=O)c1ccccc1)C(=O)O  -134                  -136                  >99
NC(O)=C(NC(=O)c1ccccc1)C(=O)O  NC(=O)C(NC(=O)c1ccccc1)C(=O)O  -35                   -36                   >99
NC(=O)C(N=C(O)c1ccccc1)=C(N)O  NC(=O)C(NC(=O)c1ccccc1)C(N)=O  -83                   -83                   >99
N=C(O)C(NC(=O)c1ccccc1)=C(N)O  NC(=O)C(NC(=O)c1ccccc1)C(N)=O  -119                  -120                  >99
N=C(O)C(N=C(O)c1ccccc1)C(N)=O  NC(=O)C(NC(=O)c1ccccc1)C(N)=O  -106                  -105                  >99
N=C(O)C(N=C(O)c1ccccc1)C(=N)O  NC(=O)C(NC(=O)c1ccccc1)C(N)=O  -129                  -133                  >99